Tautomers (calculated, gas phase, 298.15 K, from a machine-learned potential, ±2 kJ/mol):

tautomer A,tautomer B,ΔH (A to B) (kJ/mol),ΔG (A to B) (kJ/mol)
COC(=O)COC(=O)NCS(C)(=O)=O,COC(O)=COC(=O)NCS(C)(=O)=O,123.8,122.0
COC(=O)COC(=O)NCS(C)(=O)=O,COC(O)=COC(O)=NCS(C)(=O)=O,198.7,200.5
COC(=O)COC(=O)NCS(C)(=O)=O,COC(=O)COC(O)=NCS(C)(=O)=O,88.5,90.3
COC(=O)COC(=O)NCSC,COC(O)=COC(=O)NCSC,120.1,120.6
COC(=O)COC(=O)NCSC,COC(O)=COC(O)=NCSC,186.6,188.4
COC(=O)COC(=O)NCSC,COC(=O)COC(O)=NCSC,83.8,84.2